A relaxed molecule: calculated positions (Å); atoms in the order of the SMILES, hydrogens last

# COC(=O)CN(C)C(=O)C[SiH3]

atom x y z
C1 -3.552 -0.098 1.600
O2 -2.645 -1.039 1.010
C3 -1.430 -0.548 0.749
O4 -1.083 0.577 1.000
C5 -0.547 -1.607 0.116
N6 0.712 -1.052 -0.307
C7 1.720 -0.910 0.726
C8 0.643 -0.264 -1.430
O9 -0.372 -0.235 -2.106
C10 1.835 0.575 -1.799
Si11 1.749 2.286 -1.009
H12 -3.155 0.267 2.544
H13 -4.475 -0.642 1.755
H14 -3.705 0.741 0.927
H15 -0.373 -2.399 0.844
H16 -1.078 -2.027 -0.733
H17 2.672 -0.617 0.298
H18 1.857 -1.873 1.217
H19 1.426 -0.169 1.472
H20 1.785 0.717 -2.878
H21 2.788 0.108 -1.559
H22 0.461 2.919 -1.335
H23 2.857 3.096 -1.555
H24 1.906 2.193 0.453

Double bonds: C3=O4, C8=O9